Calculated positions (Å), relaxed molecules. Atoms in the order of the SMILES, hydrogens last

C=C=CCc1ccncc1

atom  x (Å)   y (Å)   z (Å)
C1    -3.256  2.048   -0.445
C2    -1.966  1.836   -0.417
C3    -0.677  1.616   -0.398
C4    -0.008  0.499   -1.162
C5    0.698   -0.453  -0.233
C6    2.081   -0.442  -0.088
C7    2.678   -1.325  0.806
N8    2.002   -2.202  1.546
C9    0.672   -2.207  1.402
C10   -0.016  -1.363  0.542
H11   -3.695  2.709   -1.179
H12   -3.914  1.571   0.269
H13   -0.041  2.250   0.210
H14   -0.759  -0.035  -1.743
H15   0.716   0.920   -1.862
H16   2.691   0.241   -0.664
H17   3.754   -1.329  0.929
H18   0.133   -2.924  2.008
H19   -1.094  -1.413  0.479

Bonds of each atom but hydrogen, with their lengths:
C1: C2 1.308, H11 1.081, H12 1.082
C2: C1 1.308, C3 1.308
C3: C2 1.308, C4 1.510, H13 1.084
C4: C3 1.510, C5 1.506, H14 1.089, H15 1.092
C5: C4 1.506, C6 1.391, C10 1.392
C6: C5 1.391, C7 1.391, H16 1.082
C7: C6 1.391, N8 1.332, H17 1.083
N8: C7 1.332, C9 1.338
C9: N8 1.338, C10 1.388, H18 1.083
C10: C5 1.392, C9 1.388, H19 1.081

Double bonds: C1=C2, C2=C3
Aromatic bonds: C5:C6, C5:C10, C6:C7, C7:N8, N8:C9, C9:C10

Angles: C1–C2–C3 179°, C2–C3–C4 124°, C3–C4–C5 111°, C4–C5–C6 122°, C4–C5–C10 121°, C6–C5–C10 117°, C5–C6–C7 119°, C6–C7–N8 124°, C7–N8–C9 117°, N8–C9–C10 124°, C5–C10–C9 119°

CN(/C=C/P(C)C)Cc1ccc(Cl)cc1

atom  x (Å)   y (Å)   z (Å)
C1    -1.013  -1.660  0.864
N2    0.024   -1.490  -0.125
C3    -0.205  -0.645  -1.178
C4    -1.356  -0.009  -1.482
P5    -1.445  0.975   -2.983
C6    -2.257  2.492   -2.330
C7    -2.918  0.227   -3.798
C8    1.386   -1.708  0.312
C9    1.859   -0.758  1.393
C10   1.484   0.586   1.381
C11   1.942   1.460   2.358
C12   2.784   0.984   3.355
Cl13  3.365   2.072   4.570
C14   3.167   -0.349  3.392
C15   2.695   -1.213  2.409
H16   -1.934  -1.981  0.379
H17   -1.216  -0.737  1.418
H18   -0.706  -2.427  1.573
H19   0.654   -0.518  -1.830
H20   -2.226  -0.099  -0.838
H21   -1.551  3.043   -1.710
H22   -2.554  3.133   -3.159
H23   -3.139  2.253   -1.735
H24   -2.664  -0.770  -4.154
H25   -3.206  0.835   -4.656
H26   -3.765  0.156   -3.114
H27   2.031   -1.619  -0.564
H28   1.482   -2.732  0.678
H29   0.824   0.954   0.606
H30   1.652   2.501   2.351
H31   3.817   -0.701  4.178
H32   2.985   -2.255  2.438

Bonds of each atom but hydrogen, with their lengths:
C1: N2 1.443, H16 1.089, H17 1.095, H18 1.089
N2: C1 1.443, C3 1.369, C8 1.447
C3: N2 1.369, C4 1.350, H19 1.086
C4: C3 1.350, P5 1.797, H20 1.086
P5: C4 1.797, C6 1.840, C7 1.842
C6: P5 1.840, H21 1.089, H22 1.089, H23 1.090
C7: P5 1.842, H24 1.089, H25 1.090, H26 1.091
C8: N2 1.447, C9 1.515, H27 1.091, H28 1.092
C9: C8 1.515, C10 1.395, C15 1.392
C10: C9 1.395, C11 1.389, H29 1.082
C11: C10 1.389, C12 1.389, H30 1.081
C12: C11 1.389, Cl13 1.731, C14 1.387
Cl13: C12 1.731
C14: C12 1.387, C15 1.391, H31 1.079
C15: C9 1.392, C14 1.391, H32 1.082

Double bond: C3=C4
Aromatic bonds: C9:C10, C9:C15, C10:C11, C11:C12, C12:C14, C14:C15

Angles: C1–N2–C3 119°, C1–N2–C8 117°, C3–N2–C8 119°, N2–C3–C4 127°, C3–C4–P5 119°, C4–P5–C6 100°, C4–P5–C7 101°, C6–P5–C7 98°, N2–C8–C9 115°, C8–C9–C10 121°, C8–C9–C15 120°, C10–C9–C15 119°, C9–C10–C11 121°, C10–C11–C12 119°, C11–C12–Cl13 119°, C11–C12–C14 121°, Cl13–C12–C14 119°, C12–C14–C15 119°, C9–C15–C14 121°